Bond lengths and angles, computed (isolated molecules, atoms numbered as in the SMILES, hydrogens last)

CC[C@@]12CCC[C@@H](S(=O)(=O)NCN)[C@H]1NC[C@H]2S(N)(=O)=O:

bond: length (Å)
C1-C2: 1.529
C2-C3: 1.542
C3-C4: 1.526
C4-C5: 1.532
C5-C6: 1.531
C6-C7: 1.537
C7-S8: 1.799
S8=O9: 1.432
S8=O10: 1.436
S8-N11: 1.644
N11-C12: 1.486
C12-N13: 1.430
C7-C14: 1.524
C14-N15: 1.456
N15-C16: 1.477
C16-C17: 1.555
C17-S18: 1.772
S18-N19: 1.645
S18=O20: 1.430
S18=O21: 1.430
C14-C3: 1.546
C17-C3: 1.545
C1-H22: 1.090
C1-H23: 1.088
C1-H24: 1.089
C2-H25: 1.090
C2-H26: 1.086
C4-H27: 1.089
C4-H28: 1.095
C5-H29: 1.091
C5-H30: 1.090
C6-H31: 1.090
C6-H32: 1.093
C7-H33: 1.091
N11-H34: 1.012
C12-H35: 1.088
C12-H36: 1.088
N13-H37: 1.011
N13-H38: 1.009
C14-H39: 1.100
N15-H40: 1.012
C16-H41: 1.088
C16-H42: 1.089
C17-H43: 1.094
N19-H44: 1.010
N19-H45: 1.010

angle: value (degrees)
C1-C2-C3: 115.4
C2-C3-C4: 112.8
C2-C3-C14: 112.1
C2-C3-C17: 112.6
C4-C3-C14: 107.3
C4-C3-C17: 115.7
C14-C3-C17: 94.8
C3-C4-C5: 109.8
C4-C5-C6: 112.6
C5-C6-C7: 113.5
C6-C7-S8: 111.5
C6-C7-C14: 108.7
S8-C7-C14: 118.6
C7-S8-O9: 110.6

CC[C@@]12CCC[C@@]1(C[C@@H]1NCSCC[C@@H]3NCCCC[C@@H]31)NCC2:

bond: length (Å)
C1-C2: 1.527
C2-C3: 1.547
C3-C4: 1.526
C4-C5: 1.565
C5-C6: 1.562
C6-C7: 1.523
C7-C8: 1.545
C8-C9: 1.543
C9-N10: 1.469
N10-C11: 1.445
C11-S12: 1.813
S12-C13: 1.807
C13-C14: 1.521
C14-C15: 1.535
C15-N16: 1.457
N16-C17: 1.459
C17-C18: 1.523
C18-C19: 1.522
C19-C20: 1.529
C20-C21: 1.531
C7-N22: 1.464
N22-C23: 1.492
C23-C24: 1.566
C7-C3: 1.551
C21-C9: 1.551
C24-C3: 1.526
C21-C15: 1.579
C1-H25: 1.088
C1-H26: 1.089
C1-H27: 1.089
C2-H28: 1.090
C2-H29: 1.092
C4-H30: 1.088
C4-H31: 1.089
C5-H32: 1.089
C5-H33: 1.090
C6-H34: 1.090
C6-H35: 1.090
C8-H36: 1.088
C8-H37: 1.090
C9-H38: 1.095
N10-H39: 1.010
C11-H40: 1.088
C11-H41: 1.098
C13-H42: 1.090
C13-H43: 1.090
C14-H44: 1.093
C14-H45: 1.089
C15-H46: 1.093
N16-H47: 1.013
C17-H48: 1.093
C17-H49: 1.093
C18-H50: 1.093
C18-H51: 1.095
C19-H52: 1.092
C19-H53: 1.096
C20-H54: 1.092
C20-H55: 1.091
C21-H56: 1.094
N22-H57: 1.011
C23-H58: 1.089
C23-H59: 1.090
C24-H60: 1.087
C24-H61: 1.089

angle: value (degrees)
C1-C2-C3: 113.9
C2-C3-C4: 107.8
C2-C3-C7: 111.8
C2-C3-C24: 108.4
C4-C3-C7: 101.0
C4-C3-C24: 127.0
C7-C3-C24: 99.9
C3-C4-C5: 102.2
C4-C5-C6: 107.6
C5-C6-C7: 101.6
C6-C7-C8: 107.4
C6-C7-N22: 123.4
C6-C7-C3: 102.3
C8-C7-N22: 106.2

CC[C@@]12CCC[C@@]1(C[C@@H]1NCSCC[C@H]3NCCCC[C@H]13)NCC2:

bond: length (Å)
C1-C2: 1.524
C2-C3: 1.552
C3-C4: 1.530
C4-C5: 1.566
C5-C6: 1.562
C6-C7: 1.523
C7-C8: 1.552
C8-C9: 1.542
C9-N10: 1.465
N10-C11: 1.442
C11-S12: 1.833
S12-C13: 1.810
C13-C14: 1.528
C14-C15: 1.540
C15-N16: 1.472
N16-C17: 1.459
C17-C18: 1.527
C18-C19: 1.527
C19-C20: 1.529
C20-C21: 1.529
C7-N22: 1.460
N22-C23: 1.490
C23-C24: 1.558
C7-C3: 1.542
C21-C9: 1.540
C24-C3: 1.528
C21-C15: 1.549
C1-H25: 1.090
C1-H26: 1.090
C1-H27: 1.085
C2-H28: 1.091
C2-H29: 1.095
C4-H30: 1.089
C4-H31: 1.089
C5-H32: 1.090
C5-H33: 1.089
C6-H34: 1.090
C6-H35: 1.088
C8-H36: 1.089
C8-H37: 1.089
C9-H38: 1.097
N10-H39: 1.012
C11-H40: 1.088
C11-H41: 1.089
C13-H42: 1.091
C13-H43: 1.092
C14-H44: 1.091
C14-H45: 1.094
C15-H46: 1.098
N16-H47: 1.009
C17-H48: 1.100
C17-H49: 1.091
C18-H50: 1.091
C18-H51: 1.093
C19-H52: 1.092
C19-H53: 1.092
C20-H54: 1.092
C20-H55: 1.094
C21-H56: 1.097
N22-H57: 1.012
C23-H58: 1.089
C23-H59: 1.094
C24-H60: 1.090
C24-H61: 1.089

angle: value (degrees)
C1-C2-C3: 120.8
C2-C3-C4: 104.7
C2-C3-C7: 115.7
C2-C3-C24: 109.2
C4-C3-C7: 100.7
C4-C3-C24: 125.9
C7-C3-C24: 100.9
C3-C4-C5: 102.1
C4-C5-C6: 107.2
C5-C6-C7: 101.1
C6-C7-C8: 107.7
C6-C7-N22: 123.2
C6-C7-C3: 101.8
C8-C7-N22: 109.8

CC[C@@]12CCC[C@@]1(C[C@H]1NCSCC[C@@H]3NCCCC[C@H]31)NCC2:

bond: length (Å)
C1-C2: 1.527
C2-C3: 1.549
C3-C4: 1.525
C4-C5: 1.564
C5-C6: 1.561
C6-C7: 1.523
C7-C8: 1.550
C8-C9: 1.534
C9-N10: 1.455
N10-C11: 1.435
C11-S12: 1.836
S12-C13: 1.811
C13-C14: 1.524
C14-C15: 1.533
C15-N16: 1.466
N16-C17: 1.464
C17-C18: 1.529
C18-C19: 1.523
C19-C20: 1.536
C20-C21: 1.532
C7-N22: 1.469
N22-C23: 1.493
C23-C24: 1.568
C7-C3: 1.557
C21-C9: 1.550
C24-C3: 1.527
C21-C15: 1.567
C1-H25: 1.089
C1-H26: 1.089
C1-H27: 1.088
C2-H28: 1.092
C2-H29: 1.090
C4-H30: 1.089
C4-H31: 1.087
C5-H32: 1.089
C5-H33: 1.089
C6-H34: 1.089
C6-H35: 1.087
C8-H36: 1.090
C8-H37: 1.086
C9-H38: 1.102
N10-H39: 1.016
C11-H40: 1.088
C11-H41: 1.098
C13-H42: 1.089
C13-H43: 1.089
C14-H44: 1.091
C14-H45: 1.094
C15-H46: 1.093
N16-H47: 1.008
C17-H48: 1.092
C17-H49: 1.093
C18-H50: 1.093
C18-H51: 1.091
C19-H52: 1.092
C19-H53: 1.093
C20-H54: 1.091
C20-H55: 1.095
C21-H56: 1.092
N22-H57: 1.012
C23-H58: 1.089
C23-H59: 1.089
C24-H60: 1.089
C24-H61: 1.088

angle: value (degrees)
C1-C2-C3: 113.8
C2-C3-C4: 108.3
C2-C3-C7: 111.8
C2-C3-C24: 107.1
C4-C3-C7: 101.3
C4-C3-C24: 127.4
C7-C3-C24: 100.2
C3-C4-C5: 102.2
C4-C5-C6: 107.7
C5-C6-C7: 101.9
C6-C7-C8: 108.4
C6-C7-N22: 122.8
C6-C7-C3: 102.1
C8-C7-N22: 107.9

CC[C@@]12CCC[C@@H]1[C@@H](C(N)=O)COC[C@@H]2B(O)O:

bond: length (Å)
C1-C2: 1.523
C2-C3: 1.547
C3-C4: 1.554
C4-C5: 1.527
C5-C6: 1.521
C6-C7: 1.532
C7-C8: 1.531
C8-C9: 1.523
C9-N10: 1.366
C9=O11: 1.215
C8-C12: 1.535
C12-O13: 1.416
O13-C14: 1.427
C14-C15: 1.532
C15-B16: 1.600
B16-O17: 1.367
B16-O18: 1.360
C7-C3: 1.570
C15-C3: 1.553
C1-H19: 1.089
C1-H20: 1.090
C1-H21: 1.089
C2-H22: 1.093
C2-H23: 1.094
C4-H24: 1.087
C4-H25: 1.090
C5-H26: 1.093
C5-H27: 1.089
C6-H28: 1.094
C6-H29: 1.090
C7-H30: 1.097
C8-H31: 1.090
N10-H32: 1.004
N10-H33: 1.002
C12-H34: 1.097
C12-H35: 1.089
C14-H36: 1.090
C14-H37: 1.093
C15-H38: 1.098
O17-H39: 0.961
O18-H40: 0.968

angle: value (degrees)
C1-C2-C3: 116.2
C2-C3-C4: 107.9
C2-C3-C7: 107.3
C2-C3-C15: 110.9
C4-C3-C7: 103.9
C4-C3-C15: 111.2
C7-C3-C15: 115.2
C3-C4-C5: 105.7
C4-C5-C6: 102.2
C5-C6-C7: 103.1
C6-C7-C8: 112.0
C6-C7-C3: 105.7
C8-C7-C3: 118.5
C7-C8-C9: 110.3

CC[C@@]12CCC[C@@H]1[C@H](C(N)=O)COC[C@@H]2B(O)O:

bond: length (Å)
C1-C2: 1.525
C2-C3: 1.542
C3-C4: 1.547
C4-C5: 1.528
C5-C6: 1.525
C6-C7: 1.537
C7-C8: 1.537
C8-C9: 1.524
C9-N10: 1.361
C9=O11: 1.216
C8-C12: 1.536
C12-O13: 1.411
O13-C14: 1.410
C14-C15: 1.537
C15-B16: 1.586
B16-O17: 1.362
B16-O18: 1.368
C7-C3: 1.577
C15-C3: 1.548
C1-H19: 1.089
C1-H20: 1.089
C1-H21: 1.091
C2-H22: 1.095
C2-H23: 1.094
C4-H24: 1.092
C4-H25: 1.093
C5-H26: 1.089
C5-H27: 1.092
C6-H28: 1.089
C6-H29: 1.088
C7-H30: 1.094
C8-H31: 1.092
N10-H32: 1.003
N10-H33: 1.001
C12-H34: 1.096
C12-H35: 1.087
C14-H36: 1.097
C14-H37: 1.091
C15-H38: 1.091
O17-H39: 0.961
O18-H40: 0.958

angle: value (degrees)
C1-C2-C3: 115.6
C2-C3-C4: 108.1
C2-C3-C7: 108.4
C2-C3-C15: 109.1
C4-C3-C7: 103.7
C4-C3-C15: 113.3
C7-C3-C15: 113.9
C3-C4-C5: 105.2
C4-C5-C6: 102.9
C5-C6-C7: 103.5
C6-C7-C8: 115.0
C6-C7-C3: 106.8
C8-C7-C3: 115.1
C7-C8-C9: 108.5